Calculated enthalpies of isomers (isolated molecules, 298.15 K):

C15H23NO2 (±0.8 kcal/mol)

isomer,enthalpy above the lowest of these (kcal/mol)
O=C[C@H]1[C@@H]2[C@H](CC[C@H]3CCCC[C@H]32)C[C@H]1/C=N\O,7.8
CO[C@]1(COc2ccccc2)CCCCCCN1,0.0

C13H27ClNO6PS (±0.3 kcal/mol)

isomer,enthalpy above the lowest of these (kcal/mol)
CCO[C@H]1CCO[C@H](NO)[C@]([P@](C)CC)(S(=O)(=O)CCl)[C@H]1CO,6.0
CCO[C@H]1CCO[C@H](NO)[C@]([P@@](C)CC)(S(=O)(=O)CCl)[C@@H]1CO,4.2
CCO[C@H]1CCO[C@H](NO)[C@@]([P@](C)CC)(S(=O)(=O)CCl)[C@@H]1CO,2.2
CCO[C@H]1CCO[C@H](NO)[C@]([P@](C)CC)(S(=O)(=O)CCl)[C@@H]1CO,0.0

C9H8O2S (±0.5 kcal/mol)

isomer,enthalpy above the lowest of these (kcal/mol)
C#Cc1cccc(S(C)(=O)=O)c1,50.9
C#CCc1ccc(CC(=O)O)s1,37.6
O=C(O)CCC#Cc1cccs1,31.0
O=C(O)c1cccc(/C=C/S)c1,0.0